Relaxed molecules, calculated positions (Å). Atoms in the order of the SMILES, hydrogens last

CC(C)[C@H](CN)CC#N

| atom | x (Å) | y (Å) | z (Å) |
| --- | --- | --- | --- |
| C1 | -0.064 | 2.164 | -0.548 |
| C2 | -0.713 | 0.810 | -0.270 |
| C3 | -1.981 | 1.017 | 0.555 |
| C4 | 0.268 | -0.148 | 0.418 |
| C5 | 1.526 | -0.370 | -0.425 |
| N6 | 2.411 | -1.367 | 0.180 |
| C7 | -0.374 | -1.497 | 0.771 |
| C8 | -0.816 | -2.221 | -0.423 |
| N9 | -1.133 | -2.769 | -1.391 |
| H10 | 0.767 | 2.092 | -1.245 |
| H11 | 0.306 | 2.606 | 0.379 |
| H12 | -0.792 | 2.851 | -0.976 |
| H13 | -0.999 | 0.362 | -1.228 |
| H14 | -2.574 | 0.109 | 0.645 |
| H15 | -1.734 | 1.367 | 1.559 |
| H16 | -2.615 | 1.770 | 0.087 |
| H17 | 0.577 | 0.292 | 1.371 |
| H18 | 1.223 | -0.630 | -1.446 |
| H19 | 2.077 | 0.567 | -0.482 |
| H20 | 2.156 | -2.299 | -0.119 |
| H21 | 3.360 | -1.225 | -0.138 |
| H22 | 0.351 | -2.115 | 1.298 |
| H23 | -1.229 | -1.366 | 1.430 |

CC(=O)N/C=C\C=N/OC(C)=O

| atom | x (Å) | y (Å) | z (Å) |
| --- | --- | --- | --- |
| C1 | 0.642 | -3.028 | -0.925 |
| C2 | 1.069 | -2.495 | 0.414 |
| O3 | 1.762 | -3.108 | 1.197 |
| N4 | 0.566 | -1.235 | 0.702 |
| C5 | 0.894 | -0.579 | 1.854 |
| C6 | 0.505 | 0.641 | 2.294 |
| C7 | -0.379 | 1.663 | 1.762 |
| N8 | -0.811 | 1.967 | 0.591 |
| O9 | -0.289 | 1.079 | -0.384 |
| C10 | -0.672 | 1.348 | -1.671 |
| C11 | -1.424 | 2.615 | -1.924 |
| O12 | -0.357 | 0.536 | -2.495 |
| H13 | 0.525 | -2.234 | -1.660 |
| H14 | 1.375 | -3.753 | -1.263 |
| H15 | -0.316 | -3.534 | -0.809 |
| H16 | 0.079 | -0.727 | -0.019 |
| H17 | 1.539 | -1.169 | 2.491 |
| H18 | 0.871 | 0.885 | 3.282 |
| H19 | -0.761 | 2.365 | 2.494 |
| H20 | -1.587 | 2.697 | -2.992 |
| H21 | -2.370 | 2.599 | -1.389 |
| H22 | -0.862 | 3.467 | -1.549 |

C=C/C=C/C=C\C=C/N(C)C

| atom | x (Å) | y (Å) | z (Å) |
| --- | --- | --- | --- |
| C1 | 3.978 | -3.605 | -2.370 |
| C2 | 3.294 | -2.827 | -1.518 |
| C3 | 2.156 | -2.019 | -1.898 |
| C4 | 1.475 | -1.235 | -1.035 |
| C5 | 0.343 | -0.431 | -1.419 |
| C6 | -0.368 | 0.391 | -0.607 |
| C7 | -0.081 | 0.656 | 0.783 |
| C8 | -0.772 | 1.421 | 1.665 |
| N9 | -1.983 | 2.053 | 1.533 |
| C10 | -2.513 | 2.717 | 2.706 |
| C11 | -2.977 | 1.553 | 0.603 |
| H12 | 3.699 | -3.665 | -3.414 |
| H13 | 4.825 | -4.190 | -2.044 |
| H14 | 3.594 | -2.785 | -0.477 |
| H15 | 1.848 | -2.054 | -2.939 |
| H16 | 1.796 | -1.217 | 0.001 |
| H17 | 0.041 | -0.499 | -2.457 |
| H18 | -1.192 | 0.920 | -1.062 |
| H19 | 0.840 | 0.254 | 1.182 |
| H20 | -0.311 | 1.590 | 2.631 |
| H21 | -3.171 | 3.529 | 2.404 |
| H22 | -1.698 | 3.145 | 3.284 |
| H23 | -3.080 | 2.034 | 3.350 |
| H24 | -2.921 | 2.049 | -0.367 |
| H25 | -2.853 | 0.480 | 0.452 |
| H26 | -3.969 | 1.733 | 1.014 |

COc1ccc(CSCCO)cc1

| atom | x (Å) | y (Å) | z (Å) |
| --- | --- | --- | --- |
| C1 | -4.084 | -1.769 | -0.253 |
| O2 | -3.146 | -1.888 | 0.799 |
| C3 | -2.094 | -1.029 | 0.783 |
| C4 | -1.184 | -1.164 | 1.836 |
| C5 | -0.081 | -0.337 | 1.910 |
| C6 | 0.147 | 0.650 | 0.944 |
| C7 | 1.349 | 1.542 | 1.022 |
| S8 | 2.927 | 0.650 | 0.872 |
| C9 | 2.695 | -0.158 | -0.728 |
| C10 | 2.687 | 0.826 | -1.886 |
| O11 | 3.863 | 1.603 | -1.935 |
| C12 | -0.760 | 0.768 | -0.099 |
| C13 | -1.882 | -0.062 | -0.192 |
| H14 | -4.546 | -0.780 | -0.258 |
| H15 | -4.842 | -2.522 | -0.067 |
| H16 | -3.616 | -1.955 | -1.222 |
| H17 | -1.369 | -1.922 | 2.585 |
| H18 | 0.624 | -0.459 | 2.722 |
| H19 | 1.417 | 2.029 | 1.995 |
| H20 | 1.293 | 2.325 | 0.267 |
| H21 | 3.539 | -0.839 | -0.824 |
| H22 | 1.774 | -0.741 | -0.705 |
| H23 | 1.798 | 1.463 | -1.826 |
| H24 | 2.635 | 0.277 | -2.825 |
| H25 | 4.030 | 1.905 | -1.035 |
| H26 | -0.605 | 1.521 | -0.860 |
| H27 | -2.564 | 0.063 | -1.017 |

CC[C@H]1N[C@@H]1CC

| atom | x (Å) | y (Å) | z (Å) |
| --- | --- | --- | --- |
| C1 | -0.127 | 1.394 | 2.824 |
| C2 | -0.657 | 0.280 | 1.932 |
| C3 | -0.274 | 0.490 | 0.496 |
| N4 | 1.104 | 0.092 | 0.146 |
| C5 | -0.044 | -0.630 | -0.434 |
| C6 | -0.329 | -0.496 | -1.903 |
| C7 | 0.621 | -1.331 | -2.752 |
| H8 | -0.552 | 2.358 | 2.539 |
| H9 | -0.374 | 1.217 | 3.870 |
| H10 | 0.956 | 1.462 | 2.735 |
| H11 | -1.745 | 0.215 | 2.011 |
| H12 | -0.250 | -0.679 | 2.253 |
| H13 | -0.635 | 1.411 | 0.045 |
| H14 | 1.474 | 0.728 | -0.554 |
| H15 | -0.148 | -1.632 | -0.033 |
| H16 | -1.362 | -0.795 | -2.097 |
| H17 | -0.251 | 0.559 | -2.179 |
| H18 | 0.417 | -1.205 | -3.815 |
| H19 | 1.656 | -1.049 | -2.568 |
| H20 | 0.519 | -2.390 | -2.515 |

N/C=C\CC=O

| atom | x (Å) | y (Å) | z (Å) |
| --- | --- | --- | --- |
| N1 | -1.539 | 0.639 | 0.694 |
| C2 | -1.223 | -0.644 | 0.299 |
| C3 | -0.185 | -0.980 | -0.487 |
| C4 | 0.794 | 0.051 | -0.989 |
| C5 | 1.598 | 0.499 | 0.199 |
| O6 | 1.349 | 1.499 | 0.836 |
| H7 | -2.172 | 0.709 | 1.470 |
| H8 | -0.774 | 1.296 | 0.749 |
| H9 | -1.921 | -1.407 | 0.615 |
| H10 | -0.055 | -2.015 | -0.759 |
| H11 | 0.278 | 0.916 | -1.410 |
| H12 | 1.450 | -0.380 | -1.743 |
| H13 | 2.403 | -0.182 | 0.525 |

C=CC[C@H](/C=C/C(C)(C)C)OC=C

| atom | x (Å) | y (Å) | z (Å) |
| --- | --- | --- | --- |
| C1 | 0.168 | 4.341 | -0.595 |
| C2 | 1.069 | 3.765 | 0.198 |
| C3 | 1.302 | 2.292 | 0.365 |
| C4 | 0.399 | 1.387 | -0.456 |
| C5 | 0.571 | -0.051 | -0.073 |
| C6 | -0.365 | -0.763 | 0.552 |
| C7 | -0.269 | -2.193 | 1.012 |
| C8 | -1.399 | -2.985 | 0.347 |
| C9 | 1.070 | -2.827 | 0.657 |
| C10 | -0.462 | -2.226 | 2.531 |
| O11 | 0.772 | 1.585 | -1.823 |
| C12 | -0.122 | 1.233 | -2.774 |
| C13 | -1.337 | 0.701 | -2.620 |
| H14 | 0.071 | 5.416 | -0.624 |
| H15 | -0.482 | 3.770 | -1.244 |
| H16 | 1.702 | 4.399 | 0.808 |
| H17 | 1.169 | 2.030 | 1.417 |
| H18 | 2.342 | 2.054 | 0.121 |
| H19 | -0.643 | 1.690 | -0.319 |
| H20 | 1.534 | -0.483 | -0.320 |
| H21 | -1.318 | -0.280 | 0.769 |
| H22 | -2.372 | -2.555 | 0.592 |
| H23 | -1.391 | -4.020 | 0.693 |
| H24 | -1.289 | -2.982 | -0.737 |
| H25 | 1.232 | -2.832 | -0.421 |
| H26 | 1.898 | -2.297 | 1.127 |
| H27 | 1.091 | -3.860 | 1.006 |
| H28 | -1.417 | -1.779 | 2.811 |
| H29 | -0.450 | -3.255 | 2.893 |
| H30 | 0.333 | -1.675 | 3.033 |
| H31 | 0.276 | 1.454 | -3.754 |
| H32 | -1.920 | 0.507 | -3.506 |
| H33 | -1.758 | 0.439 | -1.664 |

CC(=O)CCOC(=N)C[Si](C)(C)C

| atom | x (Å) | y (Å) | z (Å) |
| --- | --- | --- | --- |
| C1 | 0.141 | -1.729 | 3.166 |
| C2 | 1.157 | -1.338 | 2.124 |
| O3 | 1.557 | -2.124 | 1.294 |
| C4 | 1.653 | 0.091 | 2.186 |
| C5 | 2.466 | 0.504 | 0.979 |
| O6 | 1.668 | 0.540 | -0.209 |
| C7 | 0.883 | 1.624 | -0.384 |
| N8 | 0.832 | 2.545 | 0.493 |
| C9 | 0.118 | 1.502 | -1.659 |
| Si10 | -1.102 | 0.050 | -1.647 |
| C11 | -2.000 | 0.059 | -0.008 |
| C12 | -0.209 | -1.562 | -1.893 |
| C13 | -2.314 | 0.342 | -3.040 |
| H14 | -0.797 | -1.209 | 2.966 |
| H15 | 0.473 | -1.420 | 4.157 |
| H16 | -0.024 | -2.802 | 3.140 |
| H17 | 2.269 | 0.181 | 3.086 |
| H18 | 0.814 | 0.773 | 2.328 |
| H19 | 3.234 | -0.235 | 0.767 |
| H20 | 2.911 | 1.483 | 1.141 |
| H21 | 0.205 | 3.277 | 0.181 |
| H22 | -0.419 | 2.431 | -1.851 |
| H23 | 0.820 | 1.340 | -2.483 |
| H24 | -2.704 | -0.773 | 0.054 |
| H25 | -1.295 | -0.038 | 0.820 |
| H26 | -2.558 | 0.984 | 0.138 |
| H27 | -0.918 | -2.390 | -1.935 |
| H28 | 0.352 | -1.558 | -2.830 |
| H29 | 0.494 | -1.752 | -1.081 |
| H30 | -2.861 | 1.276 | -2.902 |
| H31 | -1.801 | 0.394 | -4.001 |
| H32 | -3.043 | -0.467 | -3.097 |